Calculated positions (Å) and forces (eV/Å, ±0.009), a distorted molecule. Atoms in the order of the SMILES, hydrogens last

## C=CCCO/C=C/CF

Energy above the relaxed shape: 1.962 eV

{"atoms": ["C", "C", "C", "C", "O", "C", "C", "C", "F", "H", "H", "H", "H", "H", "H", "H", "H", "H", "H", "H"],
 "positions": [[0.295, -1.727, 3.426], [1.035, -1.486, 2.388], [0.4, -1.778, 0.899], [0.227, -0.413, 0.166], [-0.166, -0.642, -1.075], [-0.523, 0.383, -1.901], [-0.511, 1.617, -1.607], [-0.858, 2.654, -2.712], [0.32, 3.344, -2.978], [0.811, -1.546, 4.312], [-0.636, -2.326, 3.426], [2.029, -1.064, 2.317], [1.045, -2.32, 0.412], [-0.58, -2.415, 0.993], [-0.525, 0.148, 0.648], [1.024, 0.18, 0.166], [-0.658, -0.004, -2.821], [-0.13, 1.979, -0.648], [-1.459, 3.424, -2.243], [-1.309, 2.268, -3.638]],
 "forces": [[-0.546, -1.188, 0.9], [-1.473, -0.494, -5.404], [-3.147, 3.073, 4.519], [-2.577, -2.728, 2.977], [-1.203, -1.405, -4.231], [1.288, -3.535, 2.293], [-0.294, 4.857, -0.432], [0.656, -0.177, 2.222], [0.322, -0.062, -0.703], [0.075, 0.216, 2.001], [0.596, 0.872, -0.142], [-0.079, 0.12, 0.616], [3.523, -2.971, -2.819], [1.639, 1.61, -0.146], [-1.108, 0.713, 1.141], [4.07, 2.131, 0.359], [-0.946, -0.984, -2.933], [-0.467, 0.109, -0.424], [-0.678, -0.09, -0.276], [0.348, -0.065, 0.479]]}